## Computed conformers of CCOC(=O)NCS(C)(=O)=O (gas phase, atoms numbered as in the SMILES, hydrogens last, ±0.4 kJ/mol)

conformer  shape                                                                                    ΔE (kJ/mol)
1          C1-C2-O3-C4 -82°; C2-O3-C4-O5 -2°; O3-C4-N6-C7 -173°; C4-N6-C7-S8 95°; N6-C7-S8-C9 -68°  0.0
2          C1-C2-O3-C4 81°; C2-O3-C4-O5 1°; O3-C4-N6-C7 171°; C4-N6-C7-S8 -94°; N6-C7-S8-C9 67°     0.0
3          C1-C2-O3-C4 82°; C2-O3-C4-O5 3°; O3-C4-N6-C7 -173°; C4-N6-C7-S8 96°; N6-C7-S8-C9 -69°    0.0
4          C1-C2-O3-C4 179°; C2-O3-C4-O5 1°; O3-C4-N6-C7 -173°; C4-N6-C7-S8 94°; N6-C7-S8-C9 -69°   0.3
5          C1-C2-O3-C4 82°; C2-O3-C4-O5 0°; O3-C4-N6-C7 10°; C4-N6-C7-S8 95°; N6-C7-S8-C9 -65°      9.3